## Electron affinities of radicals (computed, isolated molecules, 298.15 K, from a machine-learned potential, ±0.5 kcal/mol)

radical                 anion                    electron affinity (kcal/mol)
CCOC(=O)O[CH]S(C)=O     CCOC(=O)O[CH-]S(C)=O     44.8
[CH2]S(=O)COC(=O)OCC    [CH2-]S(=O)COC(=O)OCC    48.0
C=CC1CC[N]C(=O)C1       C=CC1CC[N-]C(=O)C1       57.5
C=CC1[CH]C(=O)NCC1      C=CC1[CH-]C(=O)NCC1      36.4
[C]#CCC1=CC(=O)OC1=O    [C-]#CCC1=CC(=O)OC1=O    84.4
CC#C[CH]C(=O)SCc1cccs1  CC#C[CH-]C(=O)SCc1cccs1  53.4
CC(C)(C)C(CC[O])CCCO    CC(C)(C)C(CC[O-])CCCO    64.5
CC(C)(C)C(CCO)CCC[O]    CC(C)(C)C(CCO)CCC[O-]    64.3